Computed reaction energies (isolated molecules, 298.15 K, from a machine-learned potential, ±3 kJ/mol)

reaction	type	heat of reaction (kJ/mol)
NCc1cscc1O + chlorine (ClCl) ⇌ NC(Cl)c1cscc1O + hydrogen chloride (Cl)	chlorination of a saturated carbon	-137.6